Enthalpies of isomers of C12H14O3 (computed, gas phase, 298.15 K, ±0.03 eV)

| isomer | enthalpy above the lowest of these (eV) |
| --- | --- |
| O=C(O)CCC(=O)CCc1ccccc1 | 0.000 |
| O=C(/C=C(\O)c1ccccc1)CCCO | 0.782 |
| CO/C(O)=C/C(=O)CCc1ccccc1 | 0.856 |
| O=C(/C=C(\O)CO)CCc1ccccc1 | 0.917 |
| CC/C(O)=C/C(=O)COc1ccccc1 | 1.122 |
| O=C(/C=C(\O)c1ccco1)CC1CCC1 | 2.119 |